Computed tautomeric equilibria (gas phase, 298.15 K, ±0.5 kcal/mol)

tautomer A: tautomer B | ΔH (A to B) (kcal/mol) | ΔG (A to B) (kcal/mol) | B at equilibrium (%)
C#CCNS(=O)(=O)C=C(O)OC: C#CCNS(=O)(=O)CC(=O)OC | -18.0 | -18.3 | >99
C#CCNS(=O)(=O)C=C(C)O: C#CCNS(=O)(=O)CC(C)=O | -4.7 | -4.9 | >99
C#CCNS(=O)(=O)CC(=C)O: C#CCNS(=O)(=O)CC(C)=O | -10.8 | -11.1 | >99
C#CCNS(=O)(=O)CN=C(C)O: C#CCNS(=O)(=O)CNC(C)=O | -12.8 | -13.8 | >99
C#CCNS(=O)(=O)CNC(=C)O: C#CCNS(=O)(=O)CNC(C)=O | -26.3 | -27.5 | >99
C#CCNS(=O)(=O)COC(=C)O: C#CCNS(=O)(=O)COC(C)=O | -27.2 | -27.4 | >99
C#CCS(=O)(=O)NCC(=C)O: C#CCS(=O)(=O)NCC(C)=O | -11.1 | -11.9 | >99
C#CCS(=O)(=O)NC=C(C)O: C#CCS(=O)(=O)NCC(C)=O | -6.5 | -7.1 | >99
C#CCS(=O)(=O)NC=CO: C#CCS(=O)(=O)NCC=O | -6.4 | -5.9 | >99
C#CCS(=O)(=O)NC=[N+]([O-])O: C#CCS(=O)(=O)NC[N+](=O)[O-] | -12.1 | -11.3 | >99
C=CCNS(=O)(=O)C=CO: C=CCNS(=O)(=O)CC=O | -2.2 | -3.4 | >99
C=CCNS(=O)(=O)CNC(=C)O: C=CCNS(=O)(=O)CNC(C)=O | -27.9 | -28.4 | >99
C=CCNS(=O)(=O)CN=C(C)O: C=CCNS(=O)(=O)CNC(C)=O | -14.0 | -14.3 | >99
C=CCNS(=O)(=O)C=[N+]([O-])O: C=CCNS(=O)(=O)C[N+](=O)[O-] | -12.5 | -12.0 | >99
C=CCS(=O)(=O)NCC(=C)O: C=CCS(=O)(=O)NCC(C)=O | -11.6 | -12.1 | >99
C=CCS(=O)(=O)NC=C(C)O: C=CCS(=O)(=O)NCC(C)=O | -7.6 | -7.8 | >99
C=CCS(=O)(=O)NCN=C(C)O: C=CCS(=O)(=O)NCNC(C)=O | -16.1 | -16.3 | >99
C=CCS(=O)(=O)NCNC(=C)O: C=CCS(=O)(=O)NCNC(C)=O | -27.8 | -29.1 | >99